# Bonds broken and formed (computed, gas phase, 298.15 K, bond dissociation enthalpies in kJ/mol, from a machine-learned potential, ±2 kJ/mol)

C=CCCC(C)N + chlorine, ClCl -> chloromethane, CCl + C=CCCC(N)Cl; broken C-C in C=CCCC(C)N 348.9, Cl-Cl in chlorine, ClCl 242.0; formed C-Cl in chloromethane, CCl 349.7, C-Cl in C=CCCC(N)Cl 351.1; ΔH 590.9 - 700.8 = -109.9 kJ/mol

C=CCCC(C)O + ammonia, N -> C=CCCC(N)O + methane, C; broken C-C in C=CCCC(C)O 361.9, N-H in ammonia, N 448.6; formed C-N in C=CCCC(N)O 369.1, C-H in methane, C 438.0; ΔH 810.5 - 807.1 = 3.4 kJ/mol